**Proton affinities, computed (gas phase, 298.15 K, ±1.9 kJ/mol)**

**COC(C)(O)CCl**

| ion formed | atom | proton affinity (kJ/mol) |
| --- | --- | --- |
| C[OH+]C(C)(O)CCl | O | 824.8 |

**C=CC1CCC(=O)O1**

| ion formed | atom | proton affinity (kJ/mol) |
| --- | --- | --- |
| C=CC1CCC(=[OH+])O1 | O | 851.0 |
| C=CC1CCC(=O)[OH+]1 | O | 775.8 |

**COCN1C=CNC=C1**

| ion formed | atom | proton affinity (kJ/mol) |
| --- | --- | --- |
| COC[NH+]1C=CNC=C1 | N | 946.8 |
| COCN1C=C[NH2+]C=C1 | N | 927.4 |